**Reaction enthalpies from bond strengths, computed (isolated molecules, 298.15 K, bond dissociation enthalpies in kcal/mol, machine-learned potential, ±0.5 kcal/mol)**

C=COC(=O)CC=O + OO -> O=CCC(=O)O + C=COO; broken C-O in C=COC(=O)CC=O 76.1, O-O in OO 50.1; formed C-O in O=CCC(=O)O 109.4, O-O in C=COO 21.8; ΔH 126.2 - 131.2 = -5.0 kcal/mol